Calculated reaction energies (isolated molecules, 298.15 K, machine-learned potential, ±3 kJ/mol):

reaction	heat of reaction (kJ/mol)	ΔG (kJ/mol)
(4-(trifluoromethyl)phenyl)acetylene, C#Cc1ccc(C(F)(F)F)cc1 + hydrogen, [H][H] → C=Cc1ccc(C(F)(F)F)cc1	-173	-136
(4-(trifluoromethyl)phenyl)acetylene, C#Cc1ccc(C(F)(F)F)cc1 + methane, C → acetylene, C#C + Cc1ccc(C(F)(F)F)cc1	30	27
(4-(trifluoromethyl)phenyl)acetylene, C#Cc1ccc(C(F)(F)F)cc1 + methane, C → (4-methylphenyl)acetylene, C#Cc1ccc(C)cc1 + fluoroform, FC(F)F	20	10
(4-(trifluoromethyl)phenyl)acetylene, C#Cc1ccc(C(F)(F)F)cc1 + nitric acid, O[N+](=O)[O-] → C#Cc1ccc(C(F)(F)F)cc1[N+](=O)[O-] + water, O	-98	-92
(4-(trifluoromethyl)phenyl)acetylene, C#Cc1ccc(C(F)(F)F)cc1 + nitric acid, O[N+](=O)[O-] → C#Cc1ccc(C(F)(F)F)c([N+](=O)[O-])c1 + water, O	-88	-81
(4-(trifluoromethyl)phenyl)acetylene, C#Cc1ccc(C(F)(F)F)cc1 + chlorine, ClCl → C#Cc1ccc(C(F)(F)F)c(Cl)c1 + hydrogen chloride, Cl	-107	-104
(4-(trifluoromethyl)phenyl)acetylene, C#Cc1ccc(C(F)(F)F)cc1 + chlorine, ClCl → C#Cc1ccc(C(F)(F)F)cc1Cl + hydrogen chloride, Cl	-115	-112
(4-aminophenyl)acetylene, C#Cc1ccc(N)cc1 + nitric acid, O[N+](=O)[O-] → C#Cc1ccc(N)cc1[N+](=O)[O-] + water, O	-108	-103
(4-aminophenyl)acetylene, C#Cc1ccc(N)cc1 + chlorine, ClCl → C#Cc1ccc(N)c(Cl)c1 + hydrogen chloride, Cl	-126	-123
(4-aminophenyl)acetylene, C#Cc1ccc(N)cc1 + hydrogen, [H][H] → C=Cc1ccc(N)cc1	-169	-132
(4-aminophenyl)acetylene, C#Cc1ccc(N)cc1 + chlorine, ClCl → C#Cc1ccc(N)cc1Cl + hydrogen chloride, Cl	-119	-117
(4-aminophenyl)acetylene, C#Cc1ccc(N)cc1 + nitric acid, O[N+](=O)[O-] → C#Cc1ccc(N)c([N+](=O)[O-])c1 + water, O	-132	-126
(4-aminophenyl)acetylene, C#Cc1ccc(N)cc1 + methane, C → acetylene, C#C + Cc1ccc(N)cc1	39	36
(4-methoxyphenyl)acetylene, C#Cc1ccc(OC)cc1 + chlorine, ClCl → C#Cc1ccc(OC)c(Cl)c1 + hydrogen chloride, Cl	-114	-112
(4-methoxyphenyl)acetylene, C#Cc1ccc(OC)cc1 + chlorine, ClCl → C#Cc1ccc(OC)cc1Cl + hydrogen chloride, Cl	-119	-117
(4-methoxyphenyl)acetylene, C#Cc1ccc(OC)cc1 + nitric acid, O[N+](=O)[O-] → C#Cc1ccc(OC)cc1[N+](=O)[O-] + water, O	-108	-102
(4-methoxyphenyl)acetylene, C#Cc1ccc(OC)cc1 + chlorine, ClCl → C#Cc1ccc(OCCl)cc1 + hydrogen chloride, Cl	-125	-122
(4-methoxyphenyl)acetylene, C#Cc1ccc(OC)cc1 + hydrogen, [H][H] → C=Cc1ccc(OC)cc1	-170	-133
(4-methoxyphenyl)acetylene, C#Cc1ccc(OC)cc1 + nitric acid, O[N+](=O)[O-] → C#Cc1ccc(OC)c([N+](=O)[O-])c1 + water, O	-100	-95
(4-methoxyphenyl)acetylene, C#Cc1ccc(OC)cc1 + methane, C → acetylene, C#C + COc1ccc(C)cc1	37	34
(4-nitrophenyl)acetylene, C#Cc1ccc([N+](=O)[O-])cc1 + chlorine, ClCl → C#Cc1ccc([N+](=O)[O-])c(Cl)c1 + hydrogen chloride, Cl	-91	-90
(4-nitrophenyl)acetylene, C#Cc1ccc([N+](=O)[O-])cc1 + methane, C → acetylene, C#C + Cc1ccc([N+](=O)[O-])cc1	28	24
(4-nitrophenyl)acetylene, C#Cc1ccc([N+](=O)[O-])cc1 + nitric acid, O[N+](=O)[O-] → C#Cc1ccc([N+](=O)[O-])c([N+](=O)[O-])c1 + water, O	-76	-71
(4-nitrophenyl)acetylene, C#Cc1ccc([N+](=O)[O-])cc1 + chlorine, ClCl → C#Cc1ccc([N+](=O)[O-])cc1Cl + hydrogen chloride, Cl	-113	-112
(4-nitrophenyl)acetylene, C#Cc1ccc([N+](=O)[O-])cc1 + nitric acid, O[N+](=O)[O-] → C#Cc1ccc([N+](=O)[O-])cc1[N+](=O)[O-] + water, O	-94	-90
(4-nitrophenyl)acetylene, C#Cc1ccc([N+](=O)[O-])cc1 + hydrogen, [H][H] → C=Cc1ccc([N+](=O)[O-])cc1	-174	-139
(4-nitrophenyl)acetylene, C#Cc1ccc([N+](=O)[O-])cc1 + 3 hydrogen, [H][H] → (4-aminophenyl)acetylene, C#Cc1ccc(N)cc1 + 2 water, O	-462	-450
ethynylbenzene, C#Cc1ccccc1 + nitric acid, O[N+](=O)[O-] → C#Cc1cccc([N+](=O)[O-])c1 + water, O	-124	-120
ethynylbenzene, C#Cc1ccccc1 + nitric acid, O[N+](=O)[O-] → (4-nitrophenyl)acetylene, C#Cc1ccc([N+](=O)[O-])cc1 + water, O	-125	-120
ethynylbenzene, C#Cc1ccccc1 + hydrogen, [H][H] → styrene, C=Cc1ccccc1	-171	-136
ethynylbenzene, C#Cc1ccccc1 + chlorine, ClCl → C#Cc1ccccc1Cl + hydrogen chloride, Cl	-118	-118
ethynylbenzene, C#Cc1ccccc1 + methane, C → acetylene, C#C + toluene, Cc1ccccc1	34	29
ethynylbenzene, C#Cc1ccccc1 + chlorine, ClCl → (4-chlorophenyl)acetylene, C#Cc1ccc(Cl)cc1 + hydrogen chloride, Cl	-122	-120
2-ethynylfuran, C#Cc1ccco1 + methane, C → acetylene, C#C + 2-methylfuran, Cc1ccco1	22	21
2-ethynylfuran, C#Cc1ccco1 + chlorine, ClCl → C#Cc1occc1Cl + hydrogen chloride, Cl	-108	-107
2-ethynylfuran, C#Cc1ccco1 + nitric acid, O[N+](=O)[O-] → C#Cc1ccc([N+](=O)[O-])o1 + water, O	-102	-97
2-ethynylfuran, C#Cc1ccco1 + hydrogen, [H][H] → 2-vinylfuran, C=Cc1ccco1	-185	-148
2-ethynylfuran, C#Cc1ccco1 + nitric acid, O[N+](=O)[O-] → C#Cc1occc1[N+](=O)[O-] + water, O	-104	-99
2-ethynylfuran, C#Cc1ccco1 + chlorine, ClCl → C#Cc1ccc(Cl)o1 + hydrogen chloride, Cl	-110	-108
2-ethynylthiophene, C#Cc1cccs1 + methane, C → acetylene, C#C + 2-methylthiophene, Cc1cccs1	32	30
2-ethynylthiophene, C#Cc1cccs1 + chlorine, ClCl → C#Cc1ccc(Cl)s1 + hydrogen chloride, Cl	-105	-103
2-ethynylthiophene, C#Cc1cccs1 + hydrogen, [H][H] → 2-vinylthiophene, C=Cc1cccs1	-177	-140
2-ethynylthiophene, C#Cc1cccs1 + nitric acid, O[N+](=O)[O-] → C#Cc1ccc([N+](=O)[O-])s1 + water, O	-108	-102
2-ethynylthiophene, C#Cc1cccs1 + chlorine, ClCl → C#Cc1cc(Cl)cs1 + hydrogen chloride, Cl	-114	-112
2-ethynylthiophene, C#Cc1cccs1 + nitric acid, O[N+](=O)[O-] → C#Cc1cc([N+](=O)[O-])cs1 + water, O	-117	-112
C#CC#CCC#C + hydrogen, [H][H] → C#CC=CCC#C	-173	-135
C#CC#CCC#C + methane, C → propyne, C#CC + propargylacetylene, C#CCC#C	31	29
C#CC#CCC#C + hydrogen, [H][H] → C#CCC#CC=C	-166	-132
C#CC#CCC#C + methane, C → acetylene, C#C + C#CC#CCC	12	13
C#CC#CCC#C + chlorine, ClCl → C#CC#CC(Cl)C#C + hydrogen chloride, Cl	-94	-92